## Computed conformers (gas phase, atoms numbered as in the SMILES, hydrogens last, ±0.4 kJ/mol)

### CN(C)[C@@]12OCCC[C@@H]1SCO[C@@H]2C(F)(F)F

conformer	shape	energy above the lowest (kJ/mol)
1	C1-N2-C4-O5 -177°; O12-C13-C14-F15 -73°	0.00
2	C1-N2-C4-O5 41°; O12-C13-C14-F15 164°	10.54
3	C1-N2-C4-O5 -177°; O12-C13-C14-F15 -59°	11.42
4	C1-N2-C4-O5 -46°; O12-C13-C14-F15 69°	13.15

### CN(C)[C@@]12OCCC[C@@H]1SCO[C@H]2C(F)(F)F

conformer	shape	energy above the lowest (kJ/mol)
1	C1-N2-C4-O5 -159°; O12-C13-C14-F15 -158°	0.00
2	C1-N2-C4-O5 171°; O12-C13-C14-F15 57°; N2 on C4 equatorial; C13 on C4 axial; S10 on C9 equatorial; N2 on C4 axial; O5 on C4 equatorial; C8 on C9 axial; C14 on C13 equatorial	5.95
3	C1-N2-C4-O5 178°; O12-C13-C14-F15 174°	9.87
4	C1-N2-C4-O5 35°; O12-C13-C14-F15 -145°	11.00
5	C1-N2-C4-O5 -50°; O12-C13-C14-F15 51°	17.41

### CN(C)[C@@]12OCCC[C@H]1SCO[C@@H]2C(F)(F)F

conformer	shape	energy above the lowest (kJ/mol)
1	C1-N2-C4-O5 58°; O12-C13-C14-F15 35°; N2 on C4 axial; C13 on C4 equatorial; S10 on C9 equatorial; N2 on C4 axial; O5 on C4 equatorial; C8 on C9 equatorial; C14 on C13 axial	0.00
2	C1-N2-C4-O5 -94°; O12-C13-C14-F15 49°	13.49

### CN(C)[C@@]12OCCC[C@H]1SCO[C@H]2C(F)(F)F

conformer	shape	energy above the lowest (kJ/mol)
1	C1-N2-C4-O5 -177°; O12-C13-C14-F15 50°; N2 on C4 axial; C13 on C4 equatorial; S10 on C9 equatorial; N2 on C4 axial; O5 on C4 equatorial; C8 on C9 equatorial; C14 on C13 equatorial	0.00
2	C1-N2-C4-O5 34°; O12-C13-C14-F15 -65°; N2 on C4 axial; C13 on C4 equatorial; S10 on C9 equatorial; N2 on C4 axial; O5 on C4 equatorial; C8 on C9 equatorial; C14 on C13 equatorial	10.43
3	C1-N2-C4-O5 171°; O12-C13-C14-F15 52°	17.63